Deprotonation enthalpy by substituent (computed, gas phase, 298.15 K, ±0.7 kcal/mol):

| substituent | molecule | product | deprotonation enthalpy (kcal/mol) |
| --- | --- | --- | --- |
| hydroxy | O=C(NCO)c1cccc(Cc2ccccc2)c1 | O=C([N-]CO)c1cccc(Cc2ccccc2)c1 | 346.1 |
| mercapto | O=C(NCS)c1cccc(Cc2ccccc2)c1 | O=C([N-]CS)c1cccc(Cc2ccccc2)c1 | 343.9 |
| fluoro | O=C(NCF)c1cccc(Cc2ccccc2)c1 | O=C([N-]CF)c1cccc(Cc2ccccc2)c1 | 345.2 |
| H | CNC(=O)c1cccc(Cc2ccccc2)c1 | C[N-]C(=O)c1cccc(Cc2ccccc2)c1 | 352.9 |
| chloro | O=C(NCCl)c1cccc(Cc2ccccc2)c1 | O=C([N-]CCl)c1cccc(Cc2ccccc2)c1 | 341.8 |
| methyl | CCNC(=O)c1cccc(Cc2ccccc2)c1 | CC[N-]C(=O)c1cccc(Cc2ccccc2)c1 | 352.6 |
| amino | NCNC(=O)c1cccc(Cc2ccccc2)c1 | NC[N-]C(=O)c1cccc(Cc2ccccc2)c1 | 349.0 |